Electron affinities of radicals (computed, isolated molecules, 298.15 K, from a machine-learned potential, ±0.6 kcal/mol):

radical: anion, electron affinity (kcal/mol)
C=C(C)CNC(=O)[C](N)Oc1ccccc1: C=C(C)CNC(=O)[C-](N)Oc1ccccc1, 28.8
[O]Cc1cccc(C(=O)NCS)c1: O=C(NCS)c1cccc(C[O-])c1, 59.0
O=C(NC[S])c1cccc(CO)c1: O=C(NC[S-])c1cccc(CO)c1, 61.5
C=C(C)C[N]C(=O)C(N)Oc1ccccc1: C=C(C)C[N-]C(=O)C(N)Oc1ccccc1, 75.2
O=C([N]CS)c1cccc(CO)c1: O=C([N-]CS)c1cccc(CO)c1, 77.4